**Bond dissociation enthalpy by substituent (computed, isolated molecules, 298.15 K, ±2 kJ/mol)**

substituent: molecule; product; bond dissociation enthalpy (kJ/mol)
2-furyl: CP(C)c1cccc(Cc2ccco2)c1; CP(C)c1cccc([CH]c2ccco2)c1 + [H]; 334.2
vinyl: C=CCc1cccc(P(C)C)c1; C=C[CH]c1cccc(P(C)C)c1 + [H]; 341.8
carbamoyl: CP(C)c1cccc(CC(N)=O)c1; CP(C)c1cccc([CH]C(N)=O)c1 + [H]; 363.1
methyl: CCc1cccc(P(C)C)c1; C[CH]c1cccc(P(C)C)c1 + [H]; 365.4
cyclobutyl: CP(C)c1cccc(CC2CCC2)c1; CP(C)c1cccc([CH]C2CCC2)c1 + [H]; 369.2
2-oxopropyl: CC(=O)CCc1cccc(P(C)C)c1; CC(=O)C[CH]c1cccc(P(C)C)c1 + [H]; 372.8
H: Cc1cccc(P(C)C)c1; [CH2]c1cccc(P(C)C)c1 + [H]; 374.6
methylsulfinyl: CP(C)c1cccc(CS(C)=O)c1; CP(C)c1cccc([CH]S(C)=O)c1 + [H]; 382.3

2-furyl: c1coc(C2CCCC2)c1; c1coc([C]2CCCC2)c1 + [H]; 339.4
4-nitrophenyl: O=[N+]([O-])c1ccc(C2CCCC2)cc1; O=[N+]([O-])c1ccc([C]2CCCC2)cc1 + [H]; 341.6
4-(trifluoromethyl)phenyl: FC(F)(F)c1ccc(C2CCCC2)cc1; FC(F)(F)c1ccc([C]2CCCC2)cc1 + [H]; 345.7
ethynyl: C#CC1CCCC1; C#C[C]1CCCC1 + [H]; 353.7
methoxycarbonyl: COC(=O)C1CCCC1; COC(=O)[C]1CCCC1 + [H]; 370.7
dimethylamino: CN(C)C1CCCC1; CN(C)[C]1CCCC1 + [H]; 376.1
amino: NC1CCCC1; N[C]1CCCC1 + [H]; 378.0
chloromethyl: ClCC1CCCC1; ClC[C]1CCCC1 + [H]; 388.6
methyl: CC1CCCC1; C[C]1CCCC1 + [H]; 396.3
hydroxymethyl: OCC1CCCC1; OC[C]1CCCC1 + [H]; 398.5
aminomethyl: NCC1CCCC1; NC[C]1CCCC1 + [H]; 398.7
trifluoromethyl: FC(F)(F)C1CCCC1; FC(F)(F)[C]1CCCC1 + [H]; 405.4

methoxy: COc1c[nH]c(F)n1; COc1[c][nH]c(F)n1 + [H]; 486.1
mercapto: Fc1nc(S)c[nH]1; Fc1nc(S)[c][nH]1 + [H]; 496.2
tert-butyl: CC(C)(C)c1c[nH]c(F)n1; CC(C)(C)c1[c][nH]c(F)n1 + [H]; 504.4
isopropyl: CC(C)c1c[nH]c(F)n1; CC(C)c1[c][nH]c(F)n1 + [H]; 505.6
vinyl: C=Cc1c[nH]c(F)n1; C=Cc1[c][nH]c(F)n1 + [H]; 505.6
ethynyl: C#Cc1c[nH]c(F)n1; C#Cc1[c][nH]c(F)n1 + [H]; 508.8
formyl: O=Cc1c[nH]c(F)n1; O=Cc1[c][nH]c(F)n1 + [H]; 511.3
acetyl: CC(=O)c1c[nH]c(F)n1; CC(=O)c1[c][nH]c(F)n1 + [H]; 511.4
methoxycarbonyl: COC(=O)c1c[nH]c(F)n1; COC(=O)c1[c][nH]c(F)n1 + [H]; 511.4
trifluoromethyl: Fc1nc(C(F)(F)F)c[nH]1; Fc1nc(C(F)(F)F)[c][nH]1 + [H]; 511.9
bromo: Fc1nc(Br)c[nH]1; Fc1nc(Br)[c][nH]1 + [H]; 512.4
nitro: O=[N+]([O-])c1c[nH]c(F)n1; O=[N+]([O-])c1[c][nH]c(F)n1 + [H]; 516.4